Reaction thermochemistry (computed, gas phase, 298.15 K, from a machine-learned potential, ±0.9 kcal/mol)

| reaction | type | reaction enthalpy (kcal/mol) | Gibbs energy of reaction (kcal/mol) | log10 K |
| --- | --- | --- | --- | --- |
| CC(=O)NCC(S)C(=O)NCc1ccccc1 + methane (C) = CC(=O)NCCS + CC(=O)NCc1ccccc1 | exchange of groups with methane | 8.1 | 2.6 | -1.9 |
| CC(=O)NCC(S)C(=O)NCc1ccccc1 + water (O) = CC(=O)NCC(S)C(=O)O + aminomethylbenzene (NCc1ccccc1) | hydrolysis of the C(=O)-N bond | 11.3 | 7.0 | -5.1 |
| CC(=O)NCC(S)C(=O)NCc1ccccc1 + methane (C) = ethane (CC) + O=CNCC(S)C(=O)NCc1ccccc1 | exchange of groups with methane | 9.6 | 9.4 | -6.9 |
| CC(=O)NCC(S)C(=O)NCc1ccccc1 + nitric acid (O[N+](=O)[O-]) = CC(=O)NCC(S)C(=O)NCc1cccc([N+](=O)[O-])c1 + water (O) | nitration of the aromatic ring with nitric acid | -30.8 | -28.6 | 20.9 |
| CC(=O)NCNC(=O)C(CC1CC1)C(C)(C)C + chlorine (ClCl) = CC(=O)NCNC(=O)C(CC1(Cl)CC1)C(C)(C)C + hydrogen chloride (Cl) | chlorination of a saturated carbon | -28.9 | -27.8 | 20.4 |
| CC(=O)NCNC(=O)C(CC1CC1)C(C)(C)C + hydrogen ([H][H]) = CCCCC(C(=O)NCNC(C)=O)C(C)(C)C | opening of the three-membered ring with hydrogen | -35.0 | -27.3 | 20.0 |
| CC(=O)NCNC(=O)C(CC1CC1)C(C)(C)C + methane (C) = ethane (CC) + CC(C)(C)C(CC1CC1)C(=O)NCNC=O | exchange of groups with methane | 9.6 | 9.1 | -6.7 |
| CC(=O)NCNC(=O)C(CC1CC1)C(C)(C)C + methane (C) = ethane (CC) + CC(=O)NCNC(=O)C(CC1CC1)C(C)C | exchange of groups with methane | 4.7 | 3.3 | -2.4 |
| CC(=O)NCNC(=O)C(CC1CC1)C(N)=O + chlorine (ClCl) = CC(=O)NCNC(=O)C(CC1CC1Cl)C(N)=O + hydrogen chloride (Cl) | chlorination of a saturated carbon | -29.3 | -28.5 | 20.9 |
| CC(=O)NCNC(=O)C(CC1CC1)C(N)=O + hydrogen ([H][H]) = CCCCC(C(N)=O)C(=O)NCNC(C)=O | opening of the three-membered ring with hydrogen | -35.2 | -28.6 | 21.0 |
| CC(=O)NCNC(=O)C(CC1CC1)C(N)=O + water (O) = acetic acid (CC(=O)O) + NCNC(=O)C(CC1CC1)C(N)=O | hydrolysis of the C(=O)-N bond | 8.5 | 6.5 | -4.7 |
| CC(=O)NCNC(=O)C(CC1CC1)C(N)=O + methane (C) = CC(=O)NCNC(C)=O + NC(=O)CCC1CC1 | exchange of groups with methane | 5.5 | 0.8 | -0.6 |
| CC(=O)NCNC(=O)C(CCO)N(C)C + chlorine (ClCl) = CC(=O)NC(Cl)NC(=O)C(CCO)N(C)C + hydrogen chloride (Cl) | chlorination of a saturated carbon | -26.9 | -26.0 | 19.1 |
| CC(=O)NCNC(=O)C(CCO)N(C)C + water (O) = acetic acid (CC(=O)O) + CN(C)C(CCO)C(=O)NCN | hydrolysis of the C(=O)-N bond | 7.6 | 4.5 | -3.3 |
| CC(=O)NCNC(=O)C(CCO)N(C)C = CC(=O)NCNC(=O)C(CC=O)N(C)C + hydrogen ([H][H]) | loss of hydrogen from the alcohol | 16.9 | 7.2 | -5.3 |
| CC(=O)NCNC(=O)C(CS(C)(=O)=O)C(C)(C)C + methane (C) = CC(=O)NCNC(C)=O + CC(C)(C)CCS(C)(=O)=O | exchange of groups with methane | 5.3 | 0.6 | -0.4 |
| CC(=O)NCNC(=O)C(CS(C)(=O)=O)C(C)(C)C + methane (C) = CC(=O)NCNC=O + CC(CS(C)(=O)=O)C(C)(C)C | exchange of groups with methane | 13.0 | 9.2 | -6.7 |
| CC(=O)NCNC(=O)C(CS(C)(=O)=O)C(C)(C)C + chlorine (ClCl) = CC(=O)NCNC(=O)C(CS(=O)(=O)CCl)C(C)(C)C + hydrogen chloride (Cl) | chlorination of a saturated carbon | -22.7 | -21.4 | 15.7 |
| CC(=O)NCNC(=O)C(S)COC(C)=O + water (O) = acetic acid (CC(=O)O) + CC(=O)OCC(S)C(=O)NCN | hydrolysis of the C(=O)-N bond | 5.6 | 4.1 | -3.0 |
| CC(=O)NCNC(=O)C(S)COC(C)=O + chlorine (ClCl) = CC(=O)NCNC(=O)C(S)(Cl)COC(C)=O + hydrogen chloride (Cl) | chlorination of a saturated carbon | -25.4 | -24.3 | 17.8 |
| CC(=O)NCNC(=O)C(S)COC(C)=O + water (O) = CC(=O)NCNC(=O)C(S)CO + acetic acid (CC(=O)O) | hydrolysis of the C(=O)-O bond | 0.5 | -0.6 | 0.4 |
| CC(=O)NCNC(=O)C(S)COC(C)=O + chlorine (ClCl) = CC(=O)NCNC(=O)C(S)C(Cl)OC(C)=O + hydrogen chloride (Cl) | chlorination of a saturated carbon | -28.2 | -27.5 | 20.2 |
| CC(=O)OC(CC(C)(C)C)C(=O)NCBr + methane (C) = CC(=O)OCC(=O)NCBr + CCC(C)(C)C | exchange of groups with methane | 6.2 | 2.8 | -2.0 |
| CC(=O)OC(CC(C)(C)C)C(=O)NCBr + methane (C) = CC(=O)NCBr + CC(=O)OCCC(C)(C)C | exchange of groups with methane | 4.3 | -0.5 | 0.4 |
| CC(=O)OC(CC(C)(C)C)C(=O)NCBr + water (O) = acetic acid (CC(=O)O) + CC(C)(C)CC(O)C(=O)NCBr | hydrolysis of the C(=O)-O bond | 2.6 | 0.3 | -0.2 |
| CC(=O)OC(CC(C)(C)C)C(=O)NCBr + water (O) = CC(=O)OC(CC(C)(C)C)C(=O)O + NCBr | hydrolysis of the C(=O)-N bond | 3.2 | 0.9 | -0.7 |
| CC(=O)OC(CC1CC1)C(=O)NC[N+](=O)[O-] + chlorine (ClCl) = CC(=O)OC(CC1(Cl)CC1)C(=O)NC[N+](=O)[O-] + hydrogen chloride (Cl) | chlorination of a saturated carbon | -28.2 | -27.6 | 20.3 |
| CC(=O)OC(CC1CC1)C(=O)NC[N+](=O)[O-] + methane (C) = ethane (CC) + O=COC(CC1CC1)C(=O)NC[N+](=O)[O-] | exchange of groups with methane | 11.1 | 10.2 | -7.5 |
| CC(=O)OC(CC1CC1)C(=O)NC[N+](=O)[O-] + water (O) = CC(=O)OC(CC1CC1)C(=O)O + NC[N+](=O)[O-] | hydrolysis of the C(=O)-N bond | 6.8 | 3.8 | -2.8 |
| CC(=O)OC(CC1CC1)C(=O)NC[N+](=O)[O-] + water (O) = acetic acid (CC(=O)O) + O=C(NC[N+](=O)[O-])C(O)CC1CC1 | hydrolysis of the C(=O)-O bond | 1.9 | -0.3 | 0.2 |
| CC(=O)OC(CC=O)C(=O)NCF + hydrogen cyanide (C#N) = CC(=O)OC(CC(O)C#N)C(=O)NCF | addition of hydrogen cyanide to the carbonyl group | -12.2 | -0.7 | 0.5 |
| CC(=O)OC(CC=O)C(=O)NCF + water (O) = CC(=O)OC(CC=O)C(=O)O + NCF | hydrolysis of the C(=O)-N bond | 4.2 | 3.1 | -2.3 |
| CC(=O)OC(CC=O)C(=O)NCF + methane (C) = CC(=O)NCF + CC(=O)OCCC=O | exchange of groups with methane | 5.2 | 1.2 | -0.9 |
| CC(=O)OC(CC=O)C(=O)NCF + hydroxylamine (NO) = CC(=O)OC(CC=NO)C(=O)NCF + water (O) | oxime formation | -12.7 | -11.6 | 8.5 |
| CC(=O)OC(CCN)C(=O)NCCO + chlorine (ClCl) = CC(=O)OC(Cl)(CCN)C(=O)NCCO + hydrogen chloride (Cl) | chlorination of a saturated carbon | -26.4 | -26.5 | 19.4 |
| CC(=O)OC(CCN)C(=O)NCCO = CC(=O)OC(CCN)C(=O)NCC=O + hydrogen ([H][H]) | loss of hydrogen from the alcohol | 17.3 | 7.8 | -5.7 |
| CC(=O)OC(CCN)C(=O)NCCO + water (O) = acetic acid (CC(=O)O) + NCCC(O)C(=O)NCCO | hydrolysis of the C(=O)-O bond | -0.7 | -2.2 | 1.6 |
| CC(=O)OC(CCN)C(=O)NCCO = C=CNC(=O)C(CCN)OC(C)=O + water (O) | loss of water | 6.5 | -5.4 | 4.0 |
| CC(=O)OC(CCO)C(=O)NCC#N = CC(=O)OC(CC=O)C(=O)NCC#N + hydrogen ([H][H]) | loss of hydrogen from the alcohol | 17.6 | 8.8 | -6.4 |
| CC(=O)OC(CCO)C(=O)NCC#N + water (O) = CC(=O)OC(CCO)C(=O)O + N#CCN | hydrolysis of the C(=O)-N bond | 6.3 | 4.5 | -3.3 |
| CC(=O)OC(CCO)C(=O)NCC#N + methane (C) = CCC(OC(C)=O)C(=O)NCC#N + methanol (CO) | exchange of groups with methane | 6.0 | 3.6 | -2.7 |
| CC(=O)OC(CCO)C(=O)NCC#N + water (O) = acetic acid (CC(=O)O) + N#CCNC(=O)C(O)CCO | hydrolysis of the C(=O)-O bond | -0.5 | -2.6 | 1.9 |
| CC(=O)OC(CN)C(=O)NCC(F)(F)F + water (O) = CC(=O)OC(CN)C(=O)O + NCC(F)(F)F | hydrolysis of the C(=O)-N bond | 6.0 | 4.2 | -3.1 |
| CC(=O)OC(CN)C(=O)NCC(F)(F)F + methane (C) = CC(=O)OCC(=O)NCC(F)(F)F + ethylamine (CCN) | exchange of groups with methane | 7.8 | 5.6 | -4.1 |
| CC(=O)OC(CN)C(=O)NCC(F)(F)F + chlorine (ClCl) = CC(=O)OC(C(=O)NCC(F)(F)F)C(N)Cl + hydrogen chloride (Cl) | chlorination of a saturated carbon | -33.0 | -32.0 | 23.5 |
| CC(=O)OC(CN)C(=O)NCC(F)(F)F + chlorine (ClCl) = CC(=O)OC(CN)C(=O)NC(Cl)C(F)(F)F + hydrogen chloride (Cl) | chlorination of a saturated carbon | -26.2 | -24.8 | 18.2 |